Calculated conformers (isolated molecules, atoms numbered as in the SMILES, hydrogens last, ±0.1 kcal/mol):

NCC(C(=O)O)C(=O)O:

conformer: shape | relative energy (kcal/mol)
- 1: H10-N1-C2-C3 -77°; N1-C2-C3-C4 168°; C2-C3-C4-O5 -36°; C3-C4-O6-H15 -6°; C2-C3-C7-O8 -145°; hydrogen bond O6-H···O8 1.66 Å; hydrogen bond O9-H···N1 1.70 Å | 0.00
- 2: H10-N1-C2-C3 163°; N1-C2-C3-C4 64°; C2-C3-C4-O5 -5°; C3-C4-O6-H15 179°; C2-C3-C7-O8 -138°; hydrogen bond N1-H···O5 2.26 Å; hydrogen bond O9-H···N1 1.74 Å | 1.15
- 3: H10-N1-C2-C3 162°; N1-C2-C3-C4 64°; C2-C3-C4-O5 34°; C3-C4-O6-H15 11°; C2-C3-C7-O8 142°; hydrogen bond O6-H···O8 1.72 Å | 2.81
- 4: H10-N1-C2-C3 164°; N1-C2-C3-C4 -64°; C2-C3-C4-O5 -139°; C3-C4-O6-H15 -6°; C2-C3-C7-O8 32°; hydrogen bond O6-H···N1 1.77 Å | 2.82
- 5: H10-N1-C2-C3 166°; N1-C2-C3-C4 -65°; C2-C3-C4-O5 -141°; C3-C4-O6-H15 -4°; C2-C3-C7-O8 -126°; hydrogen bond O6-H···N1 1.78 Å | 3.51

O=C(O)C(C(=O)O)C(=O)O:

- 1: O1-C2-O3-H11 176°; O1-C2-C4-C5 -161°; C2-C4-C5-O6 -25°; C4-C5-O7-H13 -8°; C2-C4-C8-O9 -161°; hydrogen bond O3-H···O6 1.61 Å; hydrogen bond O7-H···O9 1.61 Å; hydrogen bond O10-H···O1 1.61 Å | 0.00
- 2: O1-C2-O3-H11 4°; O1-C2-C4-C5 20°; C2-C4-C5-O6 174°; C4-C5-O7-H13 -4°; C2-C4-C8-O9 -5°; hydrogen bond O7-H···O1 1.73 Å; hydrogen bond O10-H···O6 1.85 Å | 4.88
- 3: O1-C2-O3-H11 4°; O1-C2-C4-C5 -106°; C2-C4-C5-O6 15°; C4-C5-O7-H13 -176°; C2-C4-C8-O9 -106° | 6.53
- 4: O1-C2-O3-H11 3°; O1-C2-C4-C5 52°; C2-C4-C5-O6 -134°; C4-C5-O7-H13 180°; C2-C4-C8-O9 -43°; hydrogen bond O10-H···O6 1.74 Å | 6.79
- 5: O1-C2-O3-H11 -2°; O1-C2-C4-C5 113°; C2-C4-C5-O6 -35°; C4-C5-O7-H13 -9°; C2-C4-C8-O9 -144°; hydrogen bond O7-H···O9 1.75 Å | 6.80

O=C(O)C(C(=O)O)[C@H]1CO1:

- 1: O1-C2-O3-H11 -176°; O1-C2-C4-C5 24°; C2-C4-C5-O6 159°; C4-C5-O7-H13 9°; C2-C4-C8-C9 -37°; hydrogen bond O3-H···O10 1.68 Å; hydrogen bond O7-H···O1 1.68 Å | 0.00
- 2: O1-C2-O3-H11 178°; O1-C2-C4-C5 -13°; C2-C4-C5-O6 -166°; C4-C5-O7-H13 -7°; C2-C4-C8-C9 -127°; hydrogen bond O3-H···O10 1.80 Å; hydrogen bond O7-H···O1 1.69 Å | 0.59
- 3: O1-C2-O3-H11 -2°; O1-C2-C4-C5 123°; C2-C4-C5-O6 -48°; C4-C5-O7-H13 178°; C2-C4-C8-C9 84° | 1.72
- 4: O1-C2-O3-H11 0°; O1-C2-C4-C5 66°; C2-C4-C5-O6 -129°; C4-C5-O7-H13 -180°; C2-C4-C8-C9 -144° | 1.80
- 5: O1-C2-O3-H11 -2°; O1-C2-C4-C5 105°; C2-C4-C5-O6 -25°; C4-C5-O7-H13 178°; C2-C4-C8-C9 -154° | 1.85

O=C(O)C(CCl)C(=O)O:

- 1: O1-C2-O3-H10 -178°; O1-C2-C4-C5 51°; C2-C4-C5-Cl6 72°; C2-C4-C7-O8 1°; C4-C7-O9-H14 180°; hydrogen bond O3-H···O8 1.74 Å | 0.00
- 2: O1-C2-O3-H10 -1°; O1-C2-C4-C5 8°; C2-C4-C5-Cl6 -178°; C2-C4-C7-O8 114°; C4-C7-O9-H14 -180° | 0.63
- 3: O1-C2-O3-H10 0°; O1-C2-C4-C5 -126°; C2-C4-C5-Cl6 -171°; C2-C4-C7-O8 -91°; C4-C7-O9-H14 -177° | 0.92
- 4: O1-C2-O3-H10 -1°; O1-C2-C4-C5 174°; C2-C4-C5-Cl6 -71°; C2-C4-C7-O8 -138°; C4-C7-O9-H14 -9°; hydrogen bond O9-H···O1 1.88 Å | 1.54
- 5: O1-C2-O3-H10 -4°; O1-C2-C4-C5 -2°; C2-C4-C5-Cl6 77°; C2-C4-C7-O8 -12°; C4-C7-O9-H14 177° | 2.12

O=C(O)C(Cl)C(=O)O:

- 1: O1-C2-O3-H9 2°; O1-C2-C4-Cl5 -86°; C2-C4-C6-O7 147°; C4-C6-O8-H11 10°; hydrogen bond O8-H···O1 1.84 Å | 0.00
- 2: O1-C2-O3-H9 1°; O1-C2-C4-Cl5 -123°; C2-C4-C6-O7 98°; C4-C6-O8-H11 177° | 0.23
- 3: O1-C2-O3-H9 171°; O1-C2-C4-Cl5 -12°; C2-C4-C6-O7 -50°; C4-C6-O8-H11 -2°; hydrogen bond O3-H···O7 1.79 Å | 0.63
- 4: O1-C2-O3-H9 -1°; O1-C2-C4-Cl5 -107°; C2-C4-C6-O7 -59°; C4-C6-O8-H11 -1° | 1.33
- 5: O1-C2-O3-H9 179°; O1-C2-C4-Cl5 172°; C2-C4-C6-O7 -54°; C4-C6-O8-H11 -180° | 1.67

O=C(O)C(OC(F)(F)F)C(=O)O:

- 1: O1-C2-O3-H13 -178°; O1-C2-C4-O5 175°; C2-C4-O5-C6 132°; C4-O5-C6-F7 175°; C2-C4-C10-O11 138°; hydrogen bond O3-H···O5 2.00 Å; hydrogen bond O12-H···O1 1.84 Å | 0.00
- 2: O1-C2-O3-H13 4°; O1-C2-C4-O5 18°; C2-C4-O5-C6 94°; C4-O5-C6-F7 -53°; C2-C4-C10-O11 -2° | 0.20
- 3: O1-C2-O3-H13 0°; O1-C2-C4-O5 -10°; C2-C4-O5-C6 157°; C4-O5-C6-F7 58°; C2-C4-C10-O11 -105° | 0.26
- 4: O1-C2-O3-H13 -1°; O1-C2-C4-O5 130°; C2-C4-O5-C6 153°; C4-O5-C6-F7 55°; C2-C4-C10-O11 -91° | 0.33
- 5: O1-C2-O3-H13 -177°; O1-C2-C4-O5 172°; C2-C4-O5-C6 158°; C4-O5-C6-F7 178°; C2-C4-C10-O11 -105°; hydrogen bond O3-H···O5 1.97 Å | 1.22